Isomers (calculated, isolated molecules, 298.15 K)

C11H21N2P (±1 kJ/mol)

isomer: enthalpy above the lowest of these (kJ/mol)
CN(C)[C@@H]1CC[C@@H](C#N)[C@@H](P(C)C)C1: 0
CN(C)[C@@H]1CC[C@H](C#N)[C@H](P(C)C)C1: 1
CN(C)[C@@H]1CC[C@H](C#N)[C@@H](P(C)C)C1: 2
CN(C)[C@@H]1CC[C@@H](C#N)[C@H](P(C)C)C1: 3

C19H22F2N2O (±1.4 kJ/mol)

FC(F)[C@@]12CCN(Cc3ccc4ccccc4n3)C[C@@H]1CCCO2: 0
FC(F)[C@@]12CCN(Cc3ccc4ccccc4n3)C[C@H]1CCCO2: 8

C11H10ClNO2 (±3 kJ/mol)

N#C[C@@H](CC(=O)O)Cc1ccc(Cl)cc1: 0
N#Cc1ccc(CC[C@@H](Cl)C(=O)O)cc1: 9
N#Cc1ccc(CC(=O)OCCCl)cc1: 40
N#Cc1ccc(COC(=O)CCCl)cc1: 42
NC(=O)[C@@H](C=O)/C=C/c1ccc(Cl)cc1: 68
NC(=O)/C=C\[C@@H](C=O)c1ccc(Cl)cc1: 71
O=C(O)C/C=C/C=N/c1ccc(Cl)cc1: 78
COC(=O)/N=C/C=C/c1ccc(Cl)cc1: 104
CC(=O)O/C=C/C=N/c1ccc(Cl)cc1: 108
O=C(C[C@@H]1CO1)/N=C/c1ccc(Cl)cc1: 194
C=C/C=N/OC(=O)Cc1ccc(Cl)cc1: 236
C#C[C@@H](Cl)CCc1ccc([N+](=O)[O-])cc1: 464